Bond dissociation enthalpies of CC1CCCC(N)O1 (calculated, gas phase, 298.15 K, from a machine-learned potential, ±0.5 kcal/mol)

bond	radicals formed	bond dissociation enthalpy (kcal/mol)
C-C	methyl radical, [CH3] + NC1CCC[CH]O1	88.5
C-N	CC1CCC[CH]O1 + amino radical, [NH2]	90.1
C-H	CC1CCC[C](N)O1 + hydrogen atom, [H]	94.1
C-H	C[C]1CCCC(N)O1 + hydrogen atom, [H]	94.9
C-H	CC1C[CH]CC(N)O1 + hydrogen atom, [H]	98.8
C-H	CC1[CH]CCC(N)O1 + hydrogen atom, [H]	100.7
C-H	CC1CC[CH]C(N)O1 + hydrogen atom, [H]	100.7
N-H	CC1CCCC([NH])O1 + hydrogen atom, [H]	102.5
C-H	[CH2]C1CCCC(N)O1 + hydrogen atom, [H]	102.8